Molecules relaxed and distorted: computed positions (Å); atoms in the order of the SMILES, hydrogens last

**COC(CC(F)(F)F)OC**

180.4 kcal/mol higher:
Positions:
C1 1.029 -0.303 1.466
O2 0.397 0.749 0.891
C3 -0.040 0.379 -0.389
C4 -1.067 -0.703 -0.356
C5 -2.426 -0.292 0.403
F6 -3.325 -1.250 0.135
F7 -2.903 0.872 -0.114
F8 -2.233 -0.411 1.818
O9 1.115 -0.054 -1.281
C10 1.753 0.794 -1.457
H11 1.767 -0.723 1.040
H12 0.432 -0.781 2.157
H13 1.586 0.448 2.483
H14 -0.554 1.387 -0.877
H15 -0.888 -1.737 0.134
H16 -1.338 -1.059 -1.267
H17 2.374 1.295 -0.747
H18 2.665 0.396 -2.115
H19 1.572 1.652 -1.940

Relaxed:
Positions:
C1 1.013 -0.179 1.650
O2 0.384 0.798 0.836
C3 -0.064 0.338 -0.406
C4 -1.104 -0.772 -0.339
C5 -2.354 -0.395 0.408
F6 -3.296 -1.335 0.250
F7 -2.871 0.758 -0.037
F8 -2.157 -0.261 1.723
O9 0.968 -0.179 -1.196
C10 1.939 0.800 -1.527
H11 1.780 -0.721 1.097
H12 0.289 -0.886 2.059
H13 1.472 0.362 2.470
H14 -0.490 1.229 -0.877
H15 -0.686 -1.667 0.115
H16 -1.399 -1.019 -1.357
H17 2.437 1.180 -0.636
H18 2.662 0.316 -2.175
H19 1.475 1.635 -2.058

**CC/N=C/C=C/[C@H]1CO1**

119.5 kcal/mol higher:
Positions:
C1 -0.171 2.205 3.424
C2 -0.188 2.517 1.937
N3 -0.847 1.198 1.223
C4 -0.057 0.695 0.311
C5 -0.297 -0.472 -0.457
C6 0.287 -1.164 -1.401
C7 -0.221 -2.157 -2.083
C8 0.288 -2.581 -3.278
O9 0.846 -3.366 -2.369
H10 0.115 3.081 4.007
H11 -1.170 1.888 3.648
H12 0.451 1.408 3.674
H13 0.923 2.607 1.529
H14 -0.738 3.145 1.388
H15 1.261 0.984 0.240
H16 -1.563 -0.718 -0.145
H17 1.306 -0.854 -1.217
H18 -1.056 -2.785 -1.977
H19 -0.257 -2.903 -4.078
H20 0.973 -1.987 -3.969

Relaxed:
Positions:
C1 -0.178 2.134 3.359
C2 -0.103 2.370 1.859
N3 -0.701 1.253 1.152
C4 0.036 0.627 0.325
C5 -0.463 -0.517 -0.423
C6 0.292 -1.171 -1.314
C7 -0.188 -2.317 -2.097
C8 0.337 -2.582 -3.439
O9 0.772 -3.359 -2.328
H10 0.212 2.995 3.901
H11 -1.208 1.965 3.662
H12 0.408 1.259 3.636
H13 0.935 2.536 1.547
H14 -0.677 3.262 1.603
H15 1.077 0.922 0.141
H16 -1.485 -0.816 -0.225
H17 1.318 -0.866 -1.492
H18 -1.183 -2.676 -1.860
H19 -0.284 -3.106 -4.155
H20 1.083 -1.915 -3.852

**O=C(O)C[SiH2]OCBr**

3.6 kcal/mol higher:
Positions:
O1 -1.453 -0.220 1.570
C2 -1.104 -0.993 0.663
O3 -1.948 -1.541 -0.232
C4 0.312 -1.391 0.396
Si5 1.226 -0.301 -0.836
O6 1.346 1.219 -0.301
C7 0.428 2.065 0.185
Br8 -1.073 2.361 -1.091
H9 -2.821 -1.118 -0.030
H10 0.842 -1.361 1.346
H11 0.340 -2.397 -0.022
H12 2.562 -0.796 -1.004
H13 0.483 -0.343 -2.128
H14 -0.059 1.700 1.099
H15 0.805 3.054 0.343

Relaxed:
Positions:
O1 -1.438 -0.224 1.548
C2 -1.088 -0.973 0.670
O3 -1.952 -1.502 -0.216
C4 0.319 -1.389 0.402
Si5 1.205 -0.299 -0.848
O6 1.394 1.240 -0.295
C7 0.413 2.077 0.194
Br8 -1.052 2.350 -1.092
H9 -2.818 -1.128 -0.006
H10 0.874 -1.361 1.338
H11 0.338 -2.402 -0.003
H12 2.575 -0.804 -1.004
H13 0.480 -0.329 -2.126
H14 -0.079 1.681 1.077
H15 0.830 3.063 0.357

**CC(=O)OCS(N)(=O)=O**

5.6 kcal/mol higher:
Positions:
C1 0.209 -1.978 -1.898
C2 -0.040 -0.692 -1.120
O3 -1.136 -0.212 -0.973
O4 1.073 -0.134 -0.603
C5 0.875 1.033 0.167
S6 0.057 0.711 1.756
N7 -1.513 1.103 1.607
O8 0.618 1.661 2.661
O9 0.137 -0.693 1.968
H10 0.710 -2.666 -1.170
H11 -0.625 -2.346 -2.305
H12 1.021 -1.740 -2.633
H13 0.298 1.779 -0.373
H14 1.862 1.403 0.422
H15 -1.955 0.639 0.824
H16 -1.666 2.100 1.634

Relaxed:
Positions:
C1 0.281 -1.947 -1.864
C2 -0.040 -0.692 -1.120
O3 -1.136 -0.212 -0.973
O4 1.073 -0.134 -0.603
C5 0.875 1.033 0.167
S6 0.057 0.711 1.756
N7 -1.513 1.103 1.607
O8 0.618 1.661 2.661
O9 0.137 -0.693 1.968
H10 0.710 -2.666 -1.170
H11 -0.625 -2.346 -2.305
H12 1.021 -1.740 -2.633
H13 0.298 1.779 -0.373
H14 1.862 1.403 0.422
H15 -1.955 0.639 0.824
H16 -1.666 2.100 1.634

**C=C(/C=C/CF)C(C)=O**

8.9 kcal/mol higher:
Positions:
C1 -1.298 1.065 -0.509
C2 -0.234 0.251 -0.567
C3 0.104 -0.705 0.566
C4 -0.147 -0.540 1.847
C5 0.093 -1.561 2.921
F6 0.913 -0.954 3.881
C7 0.716 0.191 -1.697
C8 0.518 1.182 -2.807
O9 1.575 -0.628 -1.762
H10 -1.416 1.770 -1.236
H11 -1.956 1.068 0.354
H12 0.625 -1.612 0.264
H13 -0.655 0.386 2.169
H14 0.632 -2.384 2.459
H15 -0.802 -1.892 3.343
H16 0.577 2.235 -2.377
H17 -0.503 1.084 -3.279
H18 1.292 1.065 -3.526

Relaxed:
Positions:
C1 -1.264 1.068 -0.472
C2 -0.213 0.234 -0.518
C3 0.099 -0.728 0.547
C4 -0.186 -0.538 1.838
C5 0.100 -1.555 2.884
F6 0.897 -0.997 3.879
C7 0.699 0.210 -1.706
C8 0.513 1.229 -2.800
O9 1.572 -0.633 -1.780
H10 -1.455 1.783 -1.257
H11 -1.962 1.037 0.351
H12 0.625 -1.624 0.238
H13 -0.642 0.386 2.175
H14 0.632 -2.409 2.468
H15 -0.814 -1.898 3.369
H16 0.577 2.240 -2.402
H17 -0.466 1.116 -3.266
H18 1.286 1.079 -3.546

**C[C@H](N)c1ccc(C(F)(F)F)cc1**

Relaxed:
Positions:
C1 -2.783 -0.782 0.447
C2 -1.777 0.110 1.165
N3 -2.289 1.479 1.167
C4 -0.438 0.061 0.467
C5 0.550 -0.815 0.910
C6 1.767 -0.914 0.245
C7 1.999 -0.127 -0.876
C8 3.320 -0.187 -1.579
F9 4.152 0.779 -1.159
F10 3.189 -0.031 -2.902
F11 3.948 -1.352 -1.376
C12 1.023 0.757 -1.326
C13 -0.188 0.849 -0.657
H14 -2.922 -0.433 -0.575
H15 -2.433 -1.812 0.422
H16 -3.746 -0.758 0.957
H17 -1.631 -0.286 2.177
H18 -1.687 2.083 1.712
H19 -3.205 1.505 1.597
H20 0.368 -1.426 1.785
H21 2.527 -1.597 0.594
H22 1.211 1.365 -2.200
H23 -0.951 1.534 -0.997

9.3 kcal/mol higher:
Positions:
C1 -2.783 -0.793 0.467
C2 -1.782 0.101 1.165
N3 -2.294 1.489 1.125
C4 -0.428 0.092 0.481
C5 0.565 -0.813 0.889
C6 1.781 -0.933 0.230
C7 2.011 -0.109 -0.896
C8 3.300 -0.181 -1.562
F9 4.139 0.773 -1.144
F10 3.159 -0.016 -2.897
F11 3.928 -1.348 -1.400
C12 1.039 0.774 -1.356
C13 -0.178 0.858 -0.642
H14 -2.891 -0.435 -0.584
H15 -2.457 -1.817 0.448
H16 -3.731 -0.761 0.982
H17 -1.635 -0.287 2.202
H18 -1.689 2.107 1.737
H19 -3.212 1.530 1.571
H20 0.384 -1.434 1.810
H21 2.520 -1.574 0.580
H22 1.202 1.326 -2.168
H23 -0.925 1.514 -1.012